## Computed geometry (isolated molecules, Å, at the energy minimum)

20
C7H9BrN2O
C -1.537 -1.722 -1.148
H -0.734 -0.261 -2.073
H 2.016 1.530 -1.811
H -0.611 -2.303 -1.139
H -2.360 -2.406 -1.346
C -0.569 0.441 1.891
C -1.750 -1.072 0.208
H -1.873 -1.844 0.972
O -1.531 -0.784 -2.206
C 1.374 1.459 1.380
C -0.630 -0.162 0.621
H 2.177 2.113 1.692
N 0.346 0.088 -0.249
N 0.404 1.232 2.272
H 2.941 0.200 -1.128
H 3.174 1.841 -0.508
C 2.438 1.136 -0.888
H -2.682 -0.502 0.199
Br -1.948 0.124 3.147
C 1.356 0.892 0.115

Structure: Cc1cnc(Br)c(CCO)n1

42
C15H20N2O3S2
N 0.174 0.914 -0.811
C -0.405 1.565 -1.838
H 2.018 1.120 -7.270
C 0.745 0.685 1.521
H 0.101 0.354 5.753
H -1.982 -1.578 2.801
S -0.308 2.148 -4.550
H 1.311 1.612 1.625
N 1.377 0.671 -3.303
H -2.202 0.142 -0.254
C -1.093 -1.908 2.259
H -1.055 -2.997 2.330
H 1.441 -0.050 1.102
C -2.317 -2.360 0.183
H -0.784 1.940 0.678
C -1.237 -1.493 0.782
H 0.276 1.311 -7.473
O -1.416 2.246 -1.754
C 0.876 -0.216 5.244
C -1.591 -0.014 0.633
C 1.145 1.667 -6.921
H 1.031 -1.775 2.452
C -0.392 0.933 0.528
H -2.610 -4.090 -0.456
H 1.284 2.721 -7.156
C 0.978 1.452 -5.452
O -3.465 -2.044 0.017
S 0.179 -1.809 4.694
C 1.337 0.492 3.979
C 1.762 0.707 -4.616
H -0.642 0.645 3.185
H 1.005 0.384 -1.021
O -1.853 -3.592 -0.124
H 2.639 0.160 -4.929
H -0.312 -1.732 0.251
C 0.309 0.184 2.896
C 0.147 -1.338 2.927
C 0.301 1.389 -3.135
H 1.443 1.566 4.140
H 2.309 0.102 3.667
H -2.214 0.287 1.477
H 1.689 -0.402 5.941

Structure: Cc1cnc(C(=O)N[C@H]2C[C@H](C(=O)O)C[C@@H]3SCC[C@H]3C2)s1

42
C15H20N2O3S2
C -1.618 -2.559 0.217
H 4.449 0.411 0.411
H -0.739 2.028 -0.341
O -0.993 3.634 -3.060
H 2.606 0.530 -1.343
H -4.902 -4.419 2.642
C 0.039 1.182 -2.200
H 1.127 3.952 -0.512
C -4.024 -4.884 2.199
N -0.492 -0.785 -0.883
H -3.443 -5.345 2.997
H -0.910 0.972 -2.697
H 2.347 0.563 2.614
H -4.359 -5.674 1.528
O -1.438 4.295 -0.967
O 0.476 -2.849 -0.845
C 2.656 0.227 1.623
H 1.186 2.606 1.408
H -1.855 5.005 -1.470
C 0.574 -0.123 -1.623
S 3.504 2.601 0.784
C 1.623 0.672 0.590
H 0.719 1.524 -2.980
H 0.628 0.397 0.950
H 0.822 -0.776 -2.461
C -0.438 -2.090 -0.558
H 4.667 0.946 2.084
S -1.722 -4.199 0.717
H 2.209 -1.012 -0.603
N -2.615 -1.800 0.577
C -0.143 2.330 -1.207
C -0.895 3.455 -1.874
H -1.316 -0.286 -0.590
C -3.528 -2.532 1.288
C 1.727 2.203 0.550
C 3.967 0.905 1.253
C 1.211 2.883 -0.714
C 1.843 0.002 -0.766
H -4.419 -2.052 1.663
H 1.941 2.773 -1.517
C -3.226 -3.852 1.473
H 2.756 -0.859 1.645

Structure: Cc1cnc(C(=O)N[C@H]2C[C@H](C(=O)O)C[C@@H]3SCC[C@@H]3C2)s1

35
C13H18N4
H 0.466 -1.238 -2.033
C -0.366 1.113 4.033
C -0.624 0.622 2.639
N -1.997 -0.604 1.101
H -2.234 -0.145 -3.218
C -1.589 -0.864 -1.284
H -0.341 2.202 4.065
C 0.216 0.956 1.584
C -2.834 -1.742 -1.151
C 4.165 0.869 -1.502
H -0.275 -2.581 -1.175
H -2.657 -2.579 -0.479
N 0.815 0.874 -0.739
C -0.475 -1.755 -1.857
C 2.201 0.813 -0.665
H 5.186 0.510 0.303
H 0.495 0.709 -1.674
H 2.904 0.380 1.426
H 1.060 1.613 1.749
C -0.040 0.496 0.296
C -1.722 -0.167 2.332
H -2.417 -0.463 3.109
N 4.317 0.623 -0.184
N 2.899 0.991 -1.833
H 4.996 0.953 -2.179
H -0.805 -2.176 -2.808
C -1.190 -0.305 0.084
H -2.795 0.837 -1.862
H 0.592 0.750 4.406
H -1.144 0.986 -2.431
C 3.055 0.583 0.384
H -3.678 -1.179 -0.760
H -1.143 0.773 4.715
C -1.948 0.274 -2.252
H -3.093 -2.130 -2.138

Structure: Cc1cnc(C(C)(C)C)c(Nc2c[nH]cn2)c1

20
C7H11NO
N -0.823 -0.681 1.546
H 2.852 1.480 1.385
H 2.023 1.981 2.863
H -0.856 0.878 -2.073
C 1.903 1.824 1.794
C -1.615 0.149 -1.789
H -2.041 -0.271 -2.699
H 1.660 2.779 1.329
C 0.097 -1.696 -1.712
H 0.531 -2.496 -1.114
H -1.768 -1.665 -0.641
H -0.315 -2.131 -2.621
H 0.894 -1.008 -1.994
H -0.065 0.105 3.415
C 0.002 0.112 2.342
C -0.994 -0.958 -0.939
O 0.546 0.505 0.256
C -0.460 -0.408 0.338
C 0.832 0.831 1.558
H -2.404 0.669 -1.246

Structure: Cc1cnc(C(C)C)o1

18
C6H5F4N3
C -1.650 0.983 2.383
H -0.704 1.313 2.802
C 1.374 -0.743 -1.050
C 0.111 -0.665 -1.660
N 0.549 0.399 0.754
C -1.705 1.191 0.868
F -2.665 1.661 2.948
H -0.061 -1.095 -2.639
H 3.439 -1.210 -1.149
F -1.825 -0.332 2.637
C 2.530 -1.425 -1.703
H 2.375 -2.504 -1.718
N -0.906 -0.067 -1.072
H 2.645 -1.092 -2.732
N 1.573 -0.205 0.149
C -0.615 0.439 0.130
F -1.550 2.519 0.634
F -2.913 0.832 0.417

Structure: Cc1cnc(C(F)(F)C(F)F)nn1